Electron affinities of radicals, computed (isolated molecules, 298.15 K, machine-learned potential, ±1.8 kJ/mol):

radical: anion; electron affinity (kJ/mol)
[CH2]C(=O)N1CCC1: [CH2-]C(=O)N1CCC1; 155